**Calculated heats of reaction (isolated molecules, 298.15 K, from a machine-learned potential, ±0.8 kcal/mol)**

| reaction | type | reaction enthalpy (kcal/mol) |
| --- | --- | --- |
| N#Cc1ccnc(CN)c1 + nitric acid (O[N+](=O)[O-]) → N#Cc1ccnc(CN)c1[N+](=O)[O-] + water (O) | nitration of the aromatic ring with nitric acid | -20.6 |
| N#Cc1ccnc(CN)c1 + nitric acid (O[N+](=O)[O-]) → N#Cc1cc(CN)nc([N+](=O)[O-])c1 + water (O) | nitration of the aromatic ring with nitric acid | -26.2 |